Conformers of CC(=O)[C@@H]1CO[C@@](F)(C(=O)O)N1, computed (isolated molecules, atoms numbered as in the SMILES, hydrogens last, machine-learned potential, ±0.4 kJ/mol):

| conformer | shape | energy above the lowest (kJ/mol) |
| --- | --- | --- |
| 1 | C1-C2-C4-C5 144°; O6-C7-C9-O10 93°; C7-C9-O11-H19 -7°; hydrogen bond N12-H···O10 2.25 Å | 0.0 |
| 2 | C1-C2-C4-C5 145°; O6-C7-C9-O10 101°; C7-C9-O11-H19 177°; hydrogen bond N12-H···O10 2.22 Å | 0.0 |
| 3 | C1-C2-C4-C5 90°; O6-C7-C9-O10 115°; C7-C9-O11-H19 179°; hydrogen bond N12-H···O10 2.22 Å | 0.1 |
| 4 | C1-C2-C4-C5 91°; O6-C7-C9-O10 115°; C7-C9-O11-H19 179°; hydrogen bond N12-H···O10 2.23 Å | 0.1 |